## Proton affinities (calculated, isolated molecules, 298.15 K, ±0.5 kcal/mol)

### CC#CCOC=CN

ion formed,atom,proton affinity (kcal/mol)
CC#CCOC=C[NH3+],N,218.8

### CC(=O)C=COCN

ion formed,atom,proton affinity (kcal/mol)
CC(=O)C=COC[NH3+],N,217.8
CC(=[OH+])C=COCN,O,216.5

### CC(=O)CCOC=CS

ion formed,atom,proton affinity (kcal/mol)
CC(=[OH+])CCOC=CS,O,207.8
CC(=O)CCOC=C[SH2+],S,193.9

### CC(=O)COC=CCC(=O)O

ion formed,atom,proton affinity (kcal/mol)
CC(=O)COC=CCC(O)=[OH+],O,215.8
CC(=O)C[OH+]C=CCC(=O)O,O,195.5

### CC(=O)NC=COC[N+](=O)[O-]

ion formed,atom,proton affinity (kcal/mol)
CC(=[OH+])NC=COC[N+](=O)[O-],O,210.2

### CC(=O)NC=COCc1ccncc1

ion formed,atom,proton affinity (kcal/mol)
CC(=O)NC=COCc1cc[nH+]cc1,N,226.7
CC(=[OH+])NC=COCc1ccncc1,O,217.1

### CC(=O)NCOC=Cc1cccs1

ion formed,atom,proton affinity (kcal/mol)
CC(=[OH+])NCOC=Cc1cccs1,O,212.2

### CC(=O)OCOC=CP(C)C

ion formed,atom,proton affinity (kcal/mol)
CC(=O)OCOC=C[PH+](C)C,P,235.2
CC(=[OH+])OCOC=CP(C)C,O,199.6
CC(=O)OC[OH+]C=CP(C)C,O,196.4
CC(=O)[OH+]COC=CP(C)C,O,180.4